**Conformers, calculated (gas phase, atoms numbered as in the SMILES, hydrogens last, machine-learned potential, ±0.004 eV)**

C#CCC[C@@H](C)SC

conformer,shape,ΔE (eV)
1,C2-C3-C4-C5 -61°; C3-C4-C5-C6 169°; C4-C5-S7-C8 163°,0.000
2,C2-C3-C4-C5 -62°; C3-C4-C5-C6 173°; C4-C5-S7-C8 -62°,0.014
3,C2-C3-C4-C5 -62°; C3-C4-C5-C6 177°; C4-C5-S7-C8 100°,0.016
4,C2-C3-C4-C5 60°; C3-C4-C5-C6 66°; C4-C5-S7-C8 72°,0.023
5,C2-C3-C4-C5 -176°; C3-C4-C5-C6 175°; C4-C5-S7-C8 -60°,0.028

O=C(Nc1ncncn1)N[C@@H]1CCC[C@@H]2CCCC[C@@H]2C1

conformer,shape,ΔE (eV)
1,O1-C2-N3-C4 179°; C2-N3-C4-N5 1°; O1-C2-N10-C11 1°; C2-N10-C11-C12 -158°; C14 on C15 equatorial; C21 on C20 axial; hydrogen bond N10-H···N5 1.96 Å,0.000
2,O1-C2-N3-C4 -178°; C2-N3-C4-N5 -1°; O1-C2-N10-C11 4°; C2-N10-C11-C12 -158°; C14 on C15 equatorial; C21 on C20 axial; hydrogen bond N10-H···N5 1.96 Å,0.000
3,O1-C2-N3-C4 178°; C2-N3-C4-N5 1°; O1-C2-N10-C11 -2°; C2-N10-C11-C12 68°; C14 on C15 equatorial; C21 on C20 axial; hydrogen bond N10-H···N5 1.95 Å,0.073
4,O1-C2-N3-C4 -178°; C2-N3-C4-N5 -2°; O1-C2-N10-C11 3°; C2-N10-C11-C12 -163°; hydrogen bond N10-H···N5 1.96 Å,0.176
5,O1-C2-N3-C4 -177°; C2-N3-C4-N5 178°; O1-C2-N10-C11 4°; C2-N10-C11-C12 -157°; hydrogen bond N10-H···N9 1.96 Å,0.220

O=C(Nc1ncncn1)N[C@@H]1CCC[C@@H]2CCCC[C@H]2C1

conformer,shape,ΔE (eV)
1,O1-C2-N3-C4 178°; C2-N3-C4-N5 180°; O1-C2-N10-C11 -3°; C2-N10-C11-C12 -77°; C14 on C15 equatorial; C21 on C20 equatorial; hydrogen bond N10-H···N9 1.95 Å,0.000
2,O1-C2-N3-C4 179°; C2-N3-C4-N5 0°; O1-C2-N10-C11 -1°; C2-N10-C11-C12 -77°; C14 on C15 equatorial; C21 on C20 equatorial; hydrogen bond N10-H···N5 1.93 Å,0.002
3,O1-C2-N3-C4 -178°; C2-N3-C4-N5 0°; O1-C2-N10-C11 2°; C2-N10-C11-C12 -155°; C14 on C15 equatorial; C21 on C20 equatorial; hydrogen bond N10-H···N5 1.94 Å,0.014
4,O1-C2-N3-C4 -179°; C2-N3-C4-N5 0°; O1-C2-N10-C11 2°; C2-N10-C11-C12 70°; C14 on C15 equatorial; C21 on C20 equatorial; hydrogen bond N10-H···N5 1.94 Å,0.079
5,O1-C2-N3-C4 178°; C2-N3-C4-N5 -177°; O1-C2-N10-C11 0°; C2-N10-C11-C12 -156°; C14 on C15 equatorial; C21 on C20 equatorial; hydrogen bond N10-H···N9 1.97 Å,0.124

O=C(Nc1ncncn1)N[C@@H]1CCC[C@H]2CCCC[C@H]2C1

conformer,shape,ΔE (eV)
1,O1-C2-N3-C4 -180°; C2-N3-C4-N5 178°; O1-C2-N10-C11 -1°; C2-N10-C11-C12 60°; C14 on C15 axial; C21 on C20 equatorial; hydrogen bond N10-H···N9 1.96 Å,0.000
2,O1-C2-N3-C4 -175°; C2-N3-C4-N5 178°; O1-C2-N10-C11 7°; C2-N10-C11-C12 -152°; C14 on C15 axial; C21 on C20 equatorial; hydrogen bond N10-H···N9 1.95 Å,0.012
3,O1-C2-N3-C4 -178°; C2-N3-C4-N5 -1°; O1-C2-N10-C11 3°; C2-N10-C11-C12 -158°; hydrogen bond N10-H···N5 1.96 Å,0.161
4,O1-C2-N3-C4 -177°; C2-N3-C4-N5 178°; O1-C2-N10-C11 3°; C2-N10-C11-C12 -159°; hydrogen bond N10-H···N9 1.96 Å,0.167
5,O1-C2-N3-C4 -178°; C2-N3-C4-N5 -1°; O1-C2-N10-C11 3°; C2-N10-C11-C12 -160°; hydrogen bond N10-H···N5 1.96 Å,0.167